Conformers, calculated (gas phase, atoms numbered as in the SMILES, hydrogens last, from a machine-learned potential, ±0.1 kcal/mol)

CCC/C=C\C(=O)CN(C)C

conformer: shape | ΔE (kcal/mol)
1: C1-C2-C3-C4 -179°; C2-C3-C4-C5 89°; C4-C5-C6-O7 -14°; C5-C6-C8-N9 -40°; C6-C8-N9-C10 170° | 0.00
2: C1-C2-C3-C4 -179°; C2-C3-C4-C5 -90°; C4-C5-C6-O7 13°; C5-C6-C8-N9 -46°; C6-C8-N9-C10 -67° | 0.14
3: C1-C2-C3-C4 66°; C2-C3-C4-C5 -108°; C4-C5-C6-O7 -1°; C5-C6-C8-N9 -51°; C6-C8-N9-C10 -68° | 0.38
4: C1-C2-C3-C4 -177°; C2-C3-C4-C5 -127°; C4-C5-C6-O7 -18°; C5-C6-C8-N9 -42°; C6-C8-N9-C10 -67° | 0.58
5: C1-C2-C3-C4 -59°; C2-C3-C4-C5 -87°; C4-C5-C6-O7 11°; C5-C6-C8-N9 -45°; C6-C8-N9-C10 -67° | 0.70

CCC/C=C/C(=O)CNC(C)=O

1: C1-C2-C3-C4 -180°; C2-C3-C4-C5 -118°; C4-C5-C6-O7 -180°; C5-C6-C8-N9 -180°; C6-C8-N9-C10 -180° | 0.00
2: C1-C2-C3-C4 64°; C2-C3-C4-C5 -120°; C4-C5-C6-O7 -180°; C5-C6-C8-N9 179°; C6-C8-N9-C10 180° | 0.07
3: C1-C2-C3-C4 -64°; C2-C3-C4-C5 -114°; C4-C5-C6-O7 0°; C5-C6-C8-N9 179°; C6-C8-N9-C10 178° | 0.78
4: C1-C2-C3-C4 72°; C2-C3-C4-C5 10°; C4-C5-C6-O7 -179°; C5-C6-C8-N9 -180°; C6-C8-N9-C10 -179° | 0.93

CCC/C=C/C(=O)CS

1: C1-C2-C3-C4 -64°; C2-C3-C4-C5 123°; C4-C5-C6-O7 -2°; C5-C6-C8-S9 71°; C6-C8-S9-H21 60° | 0.00
2: C1-C2-C3-C4 177°; C2-C3-C4-C5 116°; C4-C5-C6-O7 178°; C5-C6-C8-S9 83°; C6-C8-S9-H21 59° | 0.19
3: C1-C2-C3-C4 -178°; C2-C3-C4-C5 -118°; C4-C5-C6-O7 180°; C5-C6-C8-S9 -179°; C6-C8-S9-H21 -2° | 0.26
4: C1-C2-C3-C4 -65°; C2-C3-C4-C5 119°; C4-C5-C6-O7 -179°; C5-C6-C8-S9 178°; C6-C8-S9-H21 3° | 0.33